Computed electron affinities of radicals (gas phase, 298.15 K, ±3 kJ/mol):

radical	anion	electron affinity (kJ/mol)
C=CC(OCC=CC([NH])=O)c1ccc(OC)cc1	C=CC(OCC=CC([NH-])=O)c1ccc(OC)cc1	294
C=C[C](OCC=CC1CCC1)C(=O)OC	C=C[C-](OCC=CC1CCC1)C(=O)OC	164